Enthalpies of isomers, calculated (isolated molecules, 298.15 K)

C13H15NO2 (±3 kJ/mol):

isomer	relative enthalpy (kJ/mol)
C=C(C)[C@@H]1COC(=O)[C@H]1c1ccc(N)cc1	0
O=[N+]([O-])c1ccc([C@@H]2C[C@H]2C2CCC2)cc1	389

C2H4O2 (±0.9 kJ/mol):

isomer	relative enthalpy (kJ/mol)
acetic acid, CC(=O)O	0
methyl formate, COC=O	72
O=CCO	114
O/C=C\O	144
O[C@@H]1CO1	192
C=COO	392
C1COO1	440
C/C=[O+]\[O-]	469

C12H13N (±2 kJ/mol):

isomer	relative enthalpy (kJ/mol)
C=CCC(=C)/C=C/c1ccncc1	0
C=CC/C=C/C(=C)c1ccncc1	10
C=C(C)CC#Cc1ccc(N)cc1	20
C=CCCC#Cc1ccc(N)cc1	34

C14H19N3O2 (±1.2 kJ/mol):

isomer	relative enthalpy (kJ/mol)
C#Cn1ccnc1C(=O)N[C@@H]1CCCC[C@H](O)CC1	0
C#Cn1ccnc1C(=O)N[C@@H]1CCCC[C@@H](O)CC1	4

C11H19O2PS (±1 kJ/mol):

isomer	relative enthalpy (kJ/mol)
CP(C)[C@@]1(CO[C@@H]2C[C@@H]3CCS[C@@H]32)CO1	0
CP(C)[C@@]1(CO[C@@H]2C[C@H]3CCS[C@H]32)CO1	2

C11H10O4 (±1 kJ/mol):

isomer	relative enthalpy (kJ/mol)
O=C(O)C/C=C/c1cccc(C(=O)O)c1	0
O=C(O)C/C=C\c1cccc(C(=O)O)c1	6